**Calculated conformers (gas phase, atoms numbered as in the SMILES, hydrogens last, from a machine-learned potential, ±0.1 kcal/mol)**

C[P@@](C[C@@H](CO)OC(F)(F)F)c1cccc2ccccc12

conformer: shape | relative energy (kcal/mol)
1: C1-P2-C3-C4 176°; P2-C3-C4-C5 64°; C3-C4-C5-O6 -179°; C4-C5-O6-H30 -61°; C3-C4-O7-C8 100° | 0.00
2: C1-P2-C3-C4 -172°; P2-C3-C4-C5 -61°; C3-C4-C5-O6 -58°; C4-C5-O6-H30 87°; C3-C4-O7-C8 75° | 1.14
3: C1-P2-C3-C4 82°; P2-C3-C4-C5 177°; C3-C4-C5-O6 55°; C4-C5-O6-H30 159°; C3-C4-O7-C8 165° | 1.83
4: C1-P2-C3-C4 66°; P2-C3-C4-C5 165°; C3-C4-C5-O6 -169°; C4-C5-O6-H30 -69°; C3-C4-O7-C8 149° | 1.86
5: C1-P2-C3-C4 174°; P2-C3-C4-C5 70°; C3-C4-C5-O6 59°; C4-C5-O6-H30 63°; C3-C4-O7-C8 107° | 1.92

COC(=O)c1cnccc1F

1: C1-O2-C3-O4 -1°; O2-C3-C5-C6 172° | 0.00
2: C1-O2-C3-O4 0°; O2-C3-C5-C6 1° | 0.54

C=CC[C@@H]1C[C@@H]1/C=C/CCl

1: C1-C2-C3-C4 -4°; C2-C3-C4-C5 154°; C5-C6-C7-C8 17°; C7-C8-C9-Cl10 115° | 0.00
2: C1-C2-C3-C4 -7°; C2-C3-C4-C5 150°; C5-C6-C7-C8 146°; C7-C8-C9-Cl10 -115° | 0.04
3: C1-C2-C3-C4 117°; C2-C3-C4-C5 153°; C5-C6-C7-C8 13°; C7-C8-C9-Cl10 114° | 0.36
4: C1-C2-C3-C4 -5°; C2-C3-C4-C5 153°; C5-C6-C7-C8 16°; C7-C8-C9-Cl10 -117° | 0.43
5: C1-C2-C3-C4 -119°; C2-C3-C4-C5 -81°; C5-C6-C7-C8 20°; C7-C8-C9-Cl10 114° | 0.61

C=CC[C@@H]1C[C@@H]1/C=C\CCl

1: C1-C2-C3-C4 120°; C2-C3-C4-C5 152°; C5-C6-C7-C8 166°; C7-C8-C9-Cl10 106° | 0.00
2: C1-C2-C3-C4 -5°; C2-C3-C4-C5 156°; C5-C6-C7-C8 48°; C7-C8-C9-Cl10 -110° | 0.23
3: C1-C2-C3-C4 -120°; C2-C3-C4-C5 158°; C5-C6-C7-C8 -169°; C7-C8-C9-Cl10 -112° | 0.65
4: C1-C2-C3-C4 120°; C2-C3-C4-C5 158°; C5-C6-C7-C8 46°; C7-C8-C9-Cl10 -109° | 0.79
5: C1-C2-C3-C4 120°; C2-C3-C4-C5 -84°; C5-C6-C7-C8 -151°; C7-C8-C9-Cl10 121° | 1.26

C=CC[C@@H]1C[C@H]1/C=C/CCl

1: C1-C2-C3-C4 119°; C2-C3-C4-C5 -83°; C5-C6-C7-C8 -147°; C7-C8-C9-Cl10 116° | 0.00
2: C1-C2-C3-C4 -6°; C2-C3-C4-C5 152°; C5-C6-C7-C8 82°; C7-C8-C9-Cl10 -117° | 0.74
3: C1-C2-C3-C4 120°; C2-C3-C4-C5 154°; C5-C6-C7-C8 93°; C7-C8-C9-Cl10 116° | 0.83
4: C1-C2-C3-C4 4°; C2-C3-C4-C5 -84°; C5-C6-C7-C8 36°; C7-C8-C9-Cl10 117° | 1.43
5: C1-C2-C3-C4 121°; C2-C3-C4-C5 154°; C5-C6-C7-C8 38°; C7-C8-C9-Cl10 1° | 2.41

C=CC[C@@H]1C[C@H]1/C=C\CCl

1: C1-C2-C3-C4 -5°; C2-C3-C4-C5 147°; C5-C6-C7-C8 -159°; C7-C8-C9-Cl10 -114° | 0.00
2: C1-C2-C3-C4 -5°; C2-C3-C4-C5 149°; C5-C6-C7-C8 -158°; C7-C8-C9-Cl10 112° | 0.10
3: C1-C2-C3-C4 -119°; C2-C3-C4-C5 -82°; C5-C6-C7-C8 121°; C7-C8-C9-Cl10 -111° | 1.76
4: C1-C2-C3-C4 120°; C2-C3-C4-C5 153°; C5-C6-C7-C8 -48°; C7-C8-C9-Cl10 111° | 1.85
5: C1-C2-C3-C4 120°; C2-C3-C4-C5 -81°; C5-C6-C7-C8 120°; C7-C8-C9-Cl10 -111° | 1.88